Calculated geometry and vibrations (isolated molecules, Å, at the energy minimum):

CO[C@H](c1ccccn1)[C@H]1CC[C@@H](CN)C[C@](N)(NN)C1, C15H27N5O:

Harmonic vibrations (cm^-1): 18, 33, 49, 57, 83, 89, 114, 116, 151, 171, 177, 198, 203, 222, 238, 251, 260, 266, 288, 311, 342, 358, 384, 410, 412, 430, 434, 450, 481, 508, 525, 550, 597, 606, 622, 646, 689, 762, 775, 783, 798, 809, 841, 843, 855, 870, 907, 910, 915, 944, 960, 974, 983, 986, 1007, 1010, 1015, 1021, 1036, 1066, 1067, 1082, 1105, 1111, 1117, 1135, 1144, 1155, 1161, 1166, 1186, 1190, 1211, 1212, 1243, 1247, 1262, 1266, 1277, 1281, 1290, 1312, 1319, 1323, 1326, 1346, 1369, 1372, 1376, 1382, 1395, 1407, 1410, 1415, 1424, 1468, 1480, 1486, 1488, 1498, 1500, 1510, 1514, 1518, 1520, 1524, 1619, 1639, 1659, 1662, 1672, 2976, 3000, 3002, 3020, 3026, 3030, 3041, 3043, 3048, 3063, 3066, 3073, 3081, 3084, 3089, 3139, 3174, 3188, 3202, 3212, 3428, 3503, 3508, 3508, 3563, 3592, 3596
Zero-point energy: 1124 kJ/mol
Entropy at 298.15 K (vibrations below 60 cm^-1 counted as 60): 623.8 J/(mol K)
Rotational constants (GHz): 0.481, 0.199, 0.159

48
C15H27N5O
H 2.42 0.49 0.54
H -1.85 -3.09 1.61
H 0.19 0.97 -3.22
H -2.08 1.82 -1.68
H 0.39 3.94 -1.03
H -0.70 4.78 -1.89
C -0.04 -1.09 1.26
H 0.59 -0.25 1.57
H -0.86 1.17 0.37
H -1.23 -1.71 -0.37
N -0.45 3.85 -1.58
C 1.17 1.38 -1.40
C -2.06 -2.24 2.25
H 4.05 0.43 -1.84
C 1.70 -0.05 -1.32
H 0.94 1.74 -0.39
H 1.99 2.01 -1.77
C -3.34 -1.12 3.92
C -3.14 -2.23 3.12
H 1.96 -3.37 2.50
H 2.54 -1.36 -2.62
C 0.58 -1.09 -1.22
N 2.67 -0.13 -0.21
C -0.52 -0.90 -0.18
N -1.39 -0.06 2.99
H 2.69 -1.07 0.17
H 0.62 -2.58 3.38
C -1.21 -1.13 2.22
H -1.79 0.24 -2.38
N 2.38 -0.36 -2.59
C -0.04 1.53 -2.31
H -2.57 0.82 4.44
C -1.29 0.43 -0.30
H -4.17 -1.07 4.61
C -0.20 2.99 -2.74
H 1.99 -1.61 2.80
C -2.44 -0.06 3.82
N 3.65 0.26 -2.76
H -2.30 0.27 0.07
H -1.07 3.07 -3.40
H 3.50 1.15 -3.21
H -3.81 -3.08 3.17
H 0.10 -1.13 -2.20
C -1.37 1.00 -1.71
C 1.35 -2.47 2.57
O 0.71 -2.30 1.32
H 0.68 3.28 -3.32
H 1.05 -2.07 -1.06

C=C(CO/C=C/C(C)(C)C)P(C)C, C11H21OP:

Harmonic vibrations (cm^-1): 28, 32, 59, 89, 107, 115, 152, 183, 203, 216, 231, 242, 248, 276, 292, 294, 318, 334, 349, 366, 388, 425, 475, 478, 544, 591, 664, 692, 724, 739, 805, 830, 831, 888, 925, 943, 951, 960, 962, 966, 968, 973, 991, 1018, 1038, 1051, 1056, 1183, 1239, 1246, 1255, 1282, 1310, 1312, 1326, 1333, 1366, 1396, 1397, 1401, 1427, 1450, 1464, 1473, 1479, 1486, 1486, 1491, 1495, 1510, 1511, 1514, 1526, 1660, 1701, 2998, 3022, 3024, 3030, 3031, 3037, 3042, 3097, 3101, 3106, 3107, 3110, 3111, 3121, 3123, 3124, 3128, 3144, 3165, 3212, 3220
Zero-point energy: 782 kJ/mol
Entropy at 298.15 K (vibrations below 60 cm^-1 counted as 60): 542.5 J/(mol K)
Rotational constants (GHz): 1.383, 0.276, 0.263

34
C11H21OP
P -1.79 -0.89 3.47
H -2.09 0.68 1.59
H 1.50 0.79 -0.27
H 0.45 -2.28 4.53
H -2.55 -1.85 1.33
C 0.40 -0.53 1.55
C -0.11 -0.46 -0.75
C -2.22 0.71 2.67
H 1.25 2.90 -3.38
H -0.84 0.62 -3.27
C 1.13 0.95 -2.43
H 1.76 -2.10 3.23
C -2.74 -2.03 2.38
C -0.09 -1.15 2.83
C 0.85 0.42 -1.05
H 0.34 0.56 1.62
H -1.62 1.51 3.09
C 0.75 -1.88 3.57
H -3.27 0.92 2.89
C 0.99 2.47 -2.40
H 0.45 0.79 -4.46
H 0.29 -0.71 -3.55
H -0.78 -0.86 -1.49
H -3.80 -1.89 2.59
H 1.65 2.91 -1.66
H 3.28 0.99 -2.06
C 2.58 0.59 -2.79
H -2.48 -3.06 2.63
O -0.42 -0.98 0.48
H 2.71 -0.49 -2.83
H 2.84 1.01 -3.77
H -0.03 2.76 -2.16
H 1.44 -0.80 1.37
C 0.20 0.37 -3.49

C=C(CO/C=C\C(C)(C)C)P(C)C, C11H21OP:

Harmonic vibrations (cm^-1): 28, 29, 38, 62, 101, 110, 155, 190, 212, 218, 232, 253, 262, 273, 292, 297, 298, 324, 367, 371, 385, 407, 446, 468, 567, 678, 701, 710, 724, 726, 746, 792, 828, 884, 906, 916, 924, 948, 949, 953, 964, 965, 967, 1004, 1051, 1057, 1077, 1141, 1209, 1240, 1248, 1274, 1301, 1315, 1330, 1335, 1394, 1397, 1399, 1419, 1437, 1440, 1467, 1471, 1481, 1482, 1484, 1494, 1496, 1497, 1507, 1511, 1529, 1661, 1709, 3013, 3023, 3025, 3029, 3030, 3031, 3092, 3096, 3099, 3102, 3106, 3114, 3116, 3123, 3126, 3126, 3128, 3141, 3149, 3179, 3234
Zero-point energy: 781 kJ/mol
Entropy at 298.15 K (vibrations below 60 cm^-1 counted as 60): 544.5 J/(mol K)
Rotational constants (GHz): 1.758, 0.264, 0.263

34
C11H21OP
C -0.82 0.70 -0.14
H -0.57 -3.92 1.76
C -0.52 1.02 -3.25
H 0.26 3.61 -3.61
O -0.14 -0.44 -0.47
H 0.02 1.18 -4.19
C -0.28 3.43 -2.68
H 1.69 0.49 0.87
H 1.84 2.52 -1.21
H -1.84 -2.01 2.97
H -1.22 -1.58 0.86
H 2.27 -0.06 2.54
H -1.32 -2.53 4.58
C -0.03 2.01 -2.18
C -0.80 1.80 -0.90
H -1.39 0.65 0.77
H -1.34 3.60 -2.86
H -1.58 1.15 -3.44
H -0.35 -0.01 -2.93
H -1.11 -0.85 4.10
C 0.30 -3.91 2.41
H 0.11 -2.37 0.01
H -1.40 2.62 -0.53
C 0.73 -1.20 1.69
H 1.17 -4.24 1.86
P 0.63 -2.27 3.17
H 1.69 0.80 -1.62
H 0.06 4.16 -1.94
H 2.01 1.99 -2.89
C 1.61 -0.20 1.70
C -0.18 -1.45 0.52
C -1.08 -1.88 3.75
C 1.47 1.81 -1.96
H 0.12 -4.63 3.22

C=C[C@H]1N[C@H]1c1ccc(C#N)cc1, C11H10N2:

Harmonic vibrations (cm^-1): 37, 50, 90, 128, 138, 208, 244, 301, 335, 382, 409, 440, 511, 530, 555, 574, 652, 682, 704, 761, 804, 843, 858, 875, 889, 936, 948, 980, 981, 1002, 1016, 1039, 1048, 1124, 1128, 1163, 1196, 1211, 1222, 1243, 1271, 1316, 1318, 1337, 1380, 1425, 1452, 1490, 1550, 1610, 1662, 1694, 2279, 3135, 3145, 3148, 3180, 3181, 3200, 3210, 3214, 3244, 3535
Zero-point energy: 480 kJ/mol
Entropy at 298.15 K (vibrations below 60 cm^-1 counted as 60): 443.4 J/(mol K)
Rotational constants (GHz): 1.868, 0.402, 0.384

23
C11H10N2
C 2.45 -0.89 0.41
H -1.37 -2.20 -0.20
N 5.34 0.83 -0.58
C -2.02 1.05 0.83
C -2.30 -0.28 0.28
H 0.80 -2.04 1.15
C 0.18 -0.70 -0.41
H -0.13 0.72 -1.98
C 4.23 0.50 -0.54
C 2.85 0.10 -0.49
C 1.93 0.68 -1.36
C -2.63 1.53 1.92
C 1.12 -1.28 0.45
H 3.17 -1.33 1.08
H 2.25 1.43 -2.06
H -2.90 -1.08 -1.52
H -3.38 0.95 2.44
H -2.39 2.50 2.31
H -1.27 1.64 0.32
C 0.60 0.28 -1.31
N -2.20 -0.44 -1.18
C -1.24 -1.14 -0.34
H -3.10 -0.83 0.78

C[Si](C)(C)CC(=N)S(C)(=O)=O, C6H15NO2SSi:

Harmonic vibrations (cm^-1): 21, 49, 80, 109, 149, 154, 171, 175, 187, 192, 207, 210, 218, 242, 260, 326, 344, 392, 474, 512, 556, 632, 644, 684, 693, 706, 708, 726, 774, 800, 820, 868, 875, 880, 912, 977, 980, 1024, 1140, 1170, 1178, 1290, 1291, 1298, 1341, 1353, 1360, 1449, 1450, 1455, 1458, 1461, 1463, 1468, 1474, 1481, 1683, 3025, 3027, 3030, 3037, 3071, 3097, 3106, 3107, 3109, 3111, 3122, 3135, 3177, 3200, 3442
Zero-point energy: 549 kJ/mol
Entropy at 298.15 K (vibrations below 60 cm^-1 counted as 60): 512.8 J/(mol K)
Rotational constants (GHz): 1.461, 0.546, 0.504

26
C6H15NO2SSi
H -1.94 -2.28 2.10
H 2.01 -1.76 -1.07
H -0.97 -1.40 -1.97
Si -1.30 -0.63 0.37
C 1.51 -0.20 -0.15
H 2.76 1.65 -2.12
C -2.05 0.86 1.18
H 0.78 -1.84 0.93
H -1.96 0.80 2.27
H 3.11 3.05 -1.06
S 1.69 1.59 -0.03
C -2.10 -2.18 1.03
H -1.01 0.36 -1.87
C 0.55 -0.78 0.83
H -2.51 -0.57 -1.78
H 0.70 -0.31 1.81
H -3.11 0.93 0.94
H -1.69 -3.08 0.55
C 3.02 1.97 -1.12
H -1.56 1.78 0.85
H -3.17 -2.17 0.85
O 0.49 2.17 -0.55
O 2.09 1.88 1.32
C -1.46 -0.56 -1.49
N 2.18 -0.75 -1.07
H 3.92 1.48 -0.77

O/N=C/[C@H]1C[C@@H]2OCO[C@H]2CCS1, C8H13NO3S:

Harmonic vibrations (cm^-1): 60, 70, 105, 113, 180, 222, 223, 238, 271, 274, 346, 371, 407, 415, 464, 503, 518, 626, 675, 707, 733, 747, 787, 874, 928, 950, 962, 989, 1000, 1005, 1037, 1054, 1086, 1097, 1129, 1149, 1161, 1181, 1200, 1222, 1240, 1255, 1264, 1290, 1317, 1320, 1340, 1352, 1362, 1393, 1406, 1426, 1436, 1439, 1472, 1481, 1498, 1552, 1695, 2980, 3002, 3041, 3048, 3051, 3060, 3068, 3098, 3101, 3119, 3125, 3128, 3842
Zero-point energy: 564 kJ/mol
Entropy at 298.15 K (vibrations below 60 cm^-1 counted as 60): 458.1 J/(mol K)
Rotational constants (GHz): 1.004, 0.538, 0.435

26
C8H13NO3S
H -2.39 0.77 1.49
S -0.86 -0.88 2.04
H 1.14 -2.82 0.50
H 0.79 0.69 -0.70
H -1.57 1.55 -0.76
H 1.30 3.99 1.11
C 1.19 -1.75 0.32
C 0.23 -1.41 -0.81
C -1.35 0.56 -0.36
H -2.15 -0.11 -0.67
C 0.89 -0.98 1.60
C -1.35 0.65 1.16
C -0.06 0.08 -1.01
H 0.60 -0.99 -3.91
C 0.04 -1.08 -2.99
H -0.72 -1.94 -0.67
N 0.17 2.51 1.01
H 1.38 -1.46 2.45
C -0.58 1.80 1.74
H -0.92 -1.59 -3.16
O 0.79 3.51 1.77
O 0.80 -1.79 -2.05
O -0.19 0.20 -2.43
H 2.20 -1.51 -0.01
H -0.67 1.98 2.81
H 1.27 0.04 1.54